Proton affinities, calculated (gas phase, 298.15 K, from a machine-learned potential, ±2 kJ/mol):

**C#Cc1cccc(CN)c1**

ion formed,atom,proton affinity (kJ/mol)
C#Cc1cccc(C[NH3+])c1,N,917.4

**ON=Cc1cnncn1**

ion formed,atom,proton affinity (kJ/mol)
ON=Cc1cn[nH+]cn1,N,892.2
ON=Cc1c[nH+]ncn1,N,876.8
ON=Cc1cnnc[nH+]1,N,849.6
O[NH+]=Cc1cnncn1,N,831.9

**C=CC(C)=C=O**

ion formed,atom,proton affinity (kJ/mol)
C=CC(C)=C=[OH+],O,695.3